Conformers (calculated, isolated molecules, atoms numbered as in the SMILES, hydrogens last, ±0.1 kcal/mol)

COc1ccc([C@H]2C(=O)NC(=O)[C@H]2B(O)O)cc1

conformer	shape	energy above the lowest (kcal/mol)
1	C1-O2-C3-C4 179°; C5-C6-C7-C8 -72°; C11-C13-B14-O15 -17°; C13-B14-O15-H27 1°; C13-B14-O16-H28 178°; hydrogen bond O15-H···O12 1.96 Å	0.00
2	C1-O2-C3-C4 179°; C5-C6-C7-C8 105°; C11-C13-B14-O15 -16°; C13-B14-O15-H27 0°; C13-B14-O16-H28 178°; hydrogen bond O15-H···O12 1.97 Å	0.06
3	C1-O2-C3-C4 1°; C5-C6-C7-C8 117°; C11-C13-B14-O15 -28°; C13-B14-O15-H27 6°; C13-B14-O16-H28 -15°; hydrogen bond O15-H···O12 1.97 Å	1.78
4	C1-O2-C3-C4 -2°; C5-C6-C7-C8 149°; C11-C13-B14-O15 -143°; C13-B14-O15-H27 -177°; C13-B14-O16-H28 178°	6.41
5	C1-O2-C3-C4 2°; C5-C6-C7-C8 -28°; C11-C13-B14-O15 -141°; C13-B14-O15-H27 -177°; C13-B14-O16-H28 178°	6.43

COc1ccc([C@H]2C(=O)NC(=O)[C@@H]2B(O)O)cc1

conformer	shape	energy above the lowest (kcal/mol)
1	C1-O2-C3-C4 0°; C5-C6-C7-C8 -29°; C11-C13-B14-O15 -149°; C13-B14-O15-H27 -179°; C13-B14-O16-H28 -6°; hydrogen bond O16-H···O12 2.01 Å	0.00
2	C1-O2-C3-C4 179°; C5-C6-C7-C8 -30°; C11-C13-B14-O15 32°; C13-B14-O15-H27 -6°; C13-B14-O16-H28 -179°; hydrogen bond O15-H···O12 2.02 Å	0.04
3	C1-O2-C3-C4 0°; C5-C6-C7-C8 130°; C11-C13-B14-O15 -148°; C13-B14-O15-H27 -179°; C13-B14-O16-H28 -6°; hydrogen bond O16-H···O12 2.03 Å	0.05
4	C1-O2-C3-C4 0°; C5-C6-C7-C8 122°; C11-C13-B14-O15 20°; C13-B14-O15-H27 -1°; C13-B14-O16-H28 -3°; hydrogen bond O15-H···O12 2.02 Å	2.53
5	C1-O2-C3-C4 -1°; C5-C6-C7-C8 112°; C11-C13-B14-O15 108°; C13-B14-O15-H27 -177°; C13-B14-O16-H28 178°	7.55

O=C(CCCO)C(=O)Cc1ccccc1

conformer	shape	energy above the lowest (kcal/mol)
1	O1-C2-C3-C4 -84°; C2-C3-C4-C5 -59°; C3-C4-C5-O6 68°; C4-C5-O6-H22 -167°; O1-C2-C7-O8 -171°	0.00
2	O1-C2-C3-C4 -2°; C2-C3-C4-C5 83°; C3-C4-C5-O6 -53°; C4-C5-O6-H22 -38°; O1-C2-C7-O8 141°; hydrogen bond O6-H···O1 2.12 Å	1.23
3	O1-C2-C3-C4 -84°; C2-C3-C4-C5 -62°; C3-C4-C5-O6 69°; C4-C5-O6-H22 -172°; O1-C2-C7-O8 -170°	1.29
4	O1-C2-C3-C4 9°; C2-C3-C4-C5 71°; C3-C4-C5-O6 62°; C4-C5-O6-H22 -172°; O1-C2-C7-O8 158°	1.47
5	O1-C2-C3-C4 -2°; C2-C3-C4-C5 175°; C3-C4-C5-O6 -61°; C4-C5-O6-H22 -67°; O1-C2-C7-O8 161°	2.07

C#C[C@H]1COC[C@H](CS[C@@]2(S(C)(=O)=O)C[C@@H]2S(N)(=O)=O)C1

conformer	shape	energy above the lowest (kcal/mol)
1	C6-C7-C8-S9 69°; C7-C8-S9-C10 -159°; C8-S9-C10-S11 98°; S9-C10-S11-C12 -65°; C15-C16-S17-N18 -1°; C2 on C3 equatorial; C8 on C7 axial; hydrogen bond N18-H···O13 2.06 Å	0.00
2	C6-C7-C8-S9 169°; C7-C8-S9-C10 164°; C8-S9-C10-S11 -82°; S9-C10-S11-C12 145°; C15-C16-S17-N18 -147°; C2 on C3 equatorial; C8 on C7 axial; hydrogen bond N18-H···O13 2.05 Å	1.84
3	C6-C7-C8-S9 -70°; C7-C8-S9-C10 -180°; C8-S9-C10-S11 -79°; S9-C10-S11-C12 -62°; C15-C16-S17-N18 -3°; hydrogen bond N18-H···O13 2.10 Å	4.87
4	C6-C7-C8-S9 69°; C7-C8-S9-C10 51°; C8-S9-C10-S11 65°; S9-C10-S11-C12 61°; C15-C16-S17-N18 118°; C2 on C3 equatorial; C8 on C7 axial	4.87
5	C6-C7-C8-S9 168°; C7-C8-S9-C10 174°; C8-S9-C10-S11 65°; S9-C10-S11-C12 137°; C15-C16-S17-N18 -144°; hydrogen bond N18-H···O14 1.97 Å	7.01

C#C[C@H]1COC[C@@H](CS[C@@]2(S(C)(=O)=O)C[C@H]2S(N)(=O)=O)C1

conformer	shape	energy above the lowest (kcal/mol)
1	C6-C7-C8-S9 -157°; C7-C8-S9-C10 -151°; C8-S9-C10-S11 -102°; S9-C10-S11-C12 61°; C15-C16-S17-N18 133°; C2 on C3 axial; C8 on C7 axial	0.00
2	C6-C7-C8-S9 -68°; C7-C8-S9-C10 150°; C8-S9-C10-S11 81°; S9-C10-S11-C12 -71°; C15-C16-S17-N18 149°; hydrogen bond N18-H···O5 1.92 Å	1.25
3	C6-C7-C8-S9 17°; C7-C8-S9-C10 -159°; C8-S9-C10-S11 -88°; S9-C10-S11-C12 -60°; C15-C16-S17-N18 130°; C2 on C3 axial; C8 on C7 axial	1.38
4	C6-C7-C8-S9 -175°; C7-C8-S9-C10 70°; C8-S9-C10-S11 57°; S9-C10-S11-C12 53°; C15-C16-S17-N18 -89°	2.42
5	C6-C7-C8-S9 -175°; C7-C8-S9-C10 66°; C8-S9-C10-S11 -100°; S9-C10-S11-C12 -64°; C15-C16-S17-N18 20°	2.66

C#C[C@H]1COC[C@@H](CS[C@@]2(S(C)(=O)=O)C[C@@H]2S(N)(=O)=O)C1

conformer	shape	energy above the lowest (kcal/mol)
1	C6-C7-C8-S9 -70°; C7-C8-S9-C10 150°; C8-S9-C10-S11 -80°; S9-C10-S11-C12 -64°; C15-C16-S17-N18 -8°; C2 on C3 equatorial; C8 on C7 equatorial; hydrogen bond N18-H···O14 1.96 Å	0.00
2	C6-C7-C8-S9 -65°; C7-C8-S9-C10 -55°; C8-S9-C10-S11 -65°; S9-C10-S11-C12 -59°; C15-C16-S17-N18 -3°; C2 on C3 equatorial; C8 on C7 equatorial; hydrogen bond N18-H···O13 2.10 Å	0.07
3	C6-C7-C8-S9 -68°; C7-C8-S9-C10 167°; C8-S9-C10-S11 67°; S9-C10-S11-C12 137°; C15-C16-S17-N18 -147°; C2 on C3 equatorial; C8 on C7 equatorial; hydrogen bond N18-H···O13 2.03 Å	3.54
4	C6-C7-C8-S9 -167°; C7-C8-S9-C10 -160°; C8-S9-C10-S11 -75°; S9-C10-S11-C12 -64°; C15-C16-S17-N18 119°; C2 on C3 equatorial; C8 on C7 equatorial	5.15
5	C6-C7-C8-S9 -176°; C7-C8-S9-C10 59°; C8-S9-C10-S11 69°; S9-C10-S11-C12 61°; C15-C16-S17-N18 121°; C2 on C3 equatorial; C8 on C7 equatorial	6.46